**Reaction enthalpies from bond strengths, calculated (gas phase, 298.15 K, bond dissociation enthalpies in kcal/mol, ±0.5 kcal/mol)**

CN(C=CCCO)CP(C)C + methane, C -> CP(C)C + CN(C)C=CCCO
Broken: P-C in CN(C=CCCO)CP(C)C 61.7, C-H in methane, C 104.7
Formed: P-C in CP(C)C 74.2, C-H in CN(C)C=CCCO 91.1
ΔH = 166.4 - 165.3 = 1.1 kcal/mol

CN(C=CCF)Cc1ccc(N)cc1 + hydrogen chloride, Cl -> CN(C=CCF)Cc1ccc(N)cc1Cl + hydrogen, [H][H]
Broken: C-H in CN(C=CCF)Cc1ccc(N)cc1 112.5, Cl-H in hydrogen chloride, Cl 103.0
Formed: C-Cl in CN(C=CCF)Cc1ccc(N)cc1Cl 97.0, H-H in hydrogen, [H][H] 104.1
ΔH = 215.5 - 201.1 = 14.4 kcal/mol

CN(C=CCO)CC1CC1 + hydrogen fluoride, F -> fluoromethylcyclopropane, FCC1CC1 + CNC=CCO
Broken: C-N in CN(C=CCO)CC1CC1 67.4, F-H in hydrogen fluoride, F 136.3
Formed: C-F in fluoromethylcyclopropane, FCC1CC1 110.3, N-H in CNC=CCO 85.6
ΔH = 203.7 - 195.9 = 7.8 kcal/mol